**Computed conformers (isolated molecules, atoms numbered as in the SMILES, hydrogens last, ±0.4 kJ/mol)**

**COc1ccc([N+](=O)[O-])c(C)c1C#N**

conformer: shape | ΔE (kJ/mol)
1: C1-O2-C3-C4 0°; C5-C6-N7-O8 -150° | 0.00
2: C1-O2-C3-C4 -105°; C5-C6-N7-O8 32° | 15.12

**COc1ccc([N+](=O)[O-])c(S)c1OC**

1: C1-O2-C3-C4 3°; C5-C6-N7-O8 170°; C6-C10-S11-H20 -171°; C10-C12-O13-C14 102° | 0.00
2: C1-O2-C3-C4 -1°; C5-C6-N7-O8 25°; C6-C10-S11-H20 -14°; C10-C12-O13-C14 -103° | 6.87
3: C1-O2-C3-C4 -2°; C5-C6-N7-O8 159°; C6-C10-S11-H20 4°; C10-C12-O13-C14 -106° | 7.72
4: C1-O2-C3-C4 -114°; C5-C6-N7-O8 25°; C6-C10-S11-H20 -13°; C10-C12-O13-C14 -102° | 14.84
5: C1-O2-C3-C4 -133°; C5-C6-N7-O8 157°; C6-C10-S11-H20 6°; C10-C12-O13-C14 -104° | 15.79